Distorted molecules, calculated positions (Å) and forces (eV/Å, ±0.009). Atoms in the order of the SMILES, hydrogens last

# CC(C)[C@H]1CC[C@@H](S)CC1

Energy above the relaxed shape: 0.145 eV

C1: at (2.329, -0.365, 1.542); force (-0.009, 0.002, 0.026)
C2: at (1.669, 0.407, 0.402); force (0.025, 0.016, 0.003)
C3: at (2.023, 1.887, 0.532); force (-0.021, -0.020, 0.002)
C4: at (0.151, 0.180, 0.356); force (-0.031, -0.002, 0.008)
C5: at (-0.511, 0.963, -0.781); force (0.019, -0.016, -0.018)
C6: at (-2.014, 0.722, -0.860); force (-0.005, 0.006, -0.019)
C7: at (-2.363, -0.758, -0.978); force (0.027, -0.046, -0.072)
S8: at (-2.007, -1.450, -2.628); force (-0.032, 0.011, -0.009)
C9: at (-1.708, -1.541, 0.155); force (1.384, -1.043, -2.887)
C10: at (-0.205, -1.304, 0.237); force (0.056, -0.012, -0.083)
H11: at (3.391, -0.127, 1.597); force (-0.003, 0.000, -0.002)
H12: at (2.240, -1.442, 1.423); force (-0.003, -0.001, -0.001)
H13: at (1.877, -0.091, 2.499); force (0.010, -0.004, -0.014)
H14: at (2.083, 0.038, -0.544); force (-0.004, 0.000, -0.003)
H15: at (1.542, 2.317, 1.414); force (0.005, 0.001, 0.000)
H16: at (1.715, 2.466, -0.336); force (-0.001, 0.007, -0.001)
H17: at (3.099, 2.012, 0.647); force (0.009, 0.000, -0.002)
H18: at (-0.267, 0.550, 1.305); force (0.011, 0.001, -0.007)
H19: at (-0.040, 0.682, -1.729); force (-0.009, 0.002, 0.017)
H20: at (-0.337, 2.031, -0.658); force (-0.003, 0.016, 0.005)
H21: at (-2.447, 1.275, -1.694); force (0.007, -0.003, 0.020)
H22: at (-2.478, 1.098, 0.059); force (0.000, 0.006, -0.001)
H23: at (-3.447, -0.878, -0.919); force (0.005, -0.001, 0.002)
H24: at (-0.681, -1.282, -2.617); force (0.014, 0.000, 0.000)
H25: at (-1.921, -2.604, 0.047); force (0.037, -0.017, -0.068)
H26: at (-2.129, -1.236, 1.017); force (-1.503, 1.099, 3.084)
H27: at (0.187, -1.857, 1.089); force (0.000, -0.007, 0.018)
H28: at (0.287, -1.718, -0.650); force (0.015, 0.001, 0.004)

# CN(C)[C@@H](O)C(=O)CCF

Energy above the relaxed shape: 0.285 eV

C1: at (-0.499, 2.381, -1.098); force (1.070, 0.157, -0.772)
N2: at (-0.263, 1.023, -0.695); force (0.250, -0.544, 0.071)
C3: at (-1.210, 0.145, -1.341); force (0.055, -1.236, -0.856)
C4: at (-0.259, 0.848, 0.744); force (-0.744, 1.863, -0.579)
O5: at (-1.526, 1.174, 1.322); force (1.132, 0.445, -0.502)
C6: at (0.142, -0.544, 1.086); force (-1.217, -1.821, 1.764)
O7: at (-0.611, -1.258, 1.763); force (0.871, 1.138, -0.975)
C8: at (1.482, -1.027, 0.684); force (1.751, 1.088, -1.499)
C9: at (1.590, -2.508, 0.537); force (-2.087, -0.191, -0.088)
F10: at (0.749, -2.884, -0.534); force (0.462, 0.059, 0.198)
H11: at (-0.369, 2.465, -2.188); force (-0.047, -0.112, 0.351)
H12: at (0.256, 2.997, -0.640); force (0.213, 0.443, 0.195)
H13: at (-1.463, 2.755, -0.850); force (-1.006, 0.272, 0.360)
H14: at (-0.970, -0.913, -1.084); force (-0.370, 0.656, -0.099)
H15: at (-2.245, 0.380, -1.087); force (-0.097, -0.109, 0.166)
H16: at (-1.132, 0.201, -2.452); force (0.176, 0.187, 0.805)
H17: at (0.491, 1.567, 1.142); force (-0.261, -0.437, -0.122)
H18: at (-1.782, 0.367, 1.743); force (-0.598, -0.931, 0.631)
H19: at (2.223, -0.686, 1.435); force (-0.381, -0.046, -0.225)
H20: at (1.784, -0.519, -0.297); force (-0.422, -0.637, 1.304)
H21: at (2.563, -2.847, 0.323); force (1.161, -0.244, -0.326)
H22: at (1.186, -3.026, 1.400); force (0.092, 0.001, 0.200)

# C(=CCC1CCC1)=CC1CC1

Energy above the relaxed shape: 1.656 eV

C1: at (1.045, -0.563, -0.162); force (-1.580, -0.840, -0.729)
C2: at (-0.018, -1.162, -0.471); force (-3.807, -4.443, -1.392)
C3: at (-1.349, -0.605, -0.869); force (-0.054, 3.661, 2.715)
C4: at (-2.403, -0.821, 0.308); force (1.801, -0.798, -2.122)
C5: at (-3.714, -0.072, 0.232); force (-1.102, 1.039, -0.830)
C6: at (-3.619, 0.135, 1.776); force (-3.314, -1.015, 1.380)
C7: at (-2.090, -0.226, 1.637); force (-1.654, 3.718, 0.359)
C8: at (2.130, 0.020, -0.056); force (6.255, 4.080, 2.847)
C9: at (3.183, 0.391, -1.079); force (-1.029, -0.701, 0.269)
C10: at (3.983, 1.652, -1.000); force (-0.279, 1.674, -0.346)
C11: at (4.649, 0.383, -0.730); force (0.981, -2.156, 0.879)
H12: at (-0.091, -2.306, -0.455); force (0.636, 1.448, 0.226)
H13: at (-1.808, -0.920, -1.775); force (0.159, -0.550, -0.866)
H14: at (-1.156, 0.555, -0.912); force (-0.731, -1.897, -0.225)
H15: at (-2.510, -1.904, 0.406); force (-0.401, 0.010, 0.020)
H16: at (-3.616, 0.914, -0.284); force (0.267, -0.675, 0.243)
H17: at (-4.580, -0.576, -0.276); force (0.644, 0.343, 0.896)
H18: at (-4.133, 1.078, 2.312); force (1.815, -1.672, -1.397)
H19: at (-4.270, -0.725, 2.240); force (1.538, 1.206, -0.579)
H20: at (-1.636, 0.794, 1.559); force (0.278, -0.932, -0.224)
H21: at (-1.674, -0.726, 2.442); force (0.988, -1.246, 1.197)
H22: at (2.437, 0.402, 1.000); force (-0.545, -0.644, -1.587)
H23: at (2.912, 0.069, -2.055); force (-0.001, -0.214, -0.697)
H24: at (4.230, 2.162, -1.950); force (-0.265, -0.407, 0.717)
H25: at (3.767, 2.334, -0.186); force (0.072, -0.105, -0.009)
H26: at (5.329, -0.028, -1.479); force (-0.272, 0.247, 0.141)
H27: at (4.924, 0.006, 0.288); force (-0.402, 0.865, -0.885)

# CS(=O)(=O)c1ccc(-c2ccc(Cl)cc2)cc1

Energy above the relaxed shape: 9.998 eV

C1: at (-4.002, -2.498, 1.253); force (-8.118, 6.475, -11.933)
S2: at (-3.834, -0.413, 0.892); force (-5.774, -1.929, -3.712)
O3: at (-4.796, -0.208, -0.343); force (4.203, -0.875, 3.100)
O4: at (-4.438, 0.190, 2.041); force (1.477, 0.801, 1.090)
C5: at (-2.078, -0.051, 0.477); force (-6.715, -1.721, -4.551)
C6: at (-1.734, -0.180, -0.825); force (-0.785, -0.964, -3.619)
C7: at (-0.227, -0.035, -1.178); force (-14.620, -4.393, -8.917)
C8: at (0.408, 0.432, -0.297); force (8.749, 2.881, 13.147)
C9: at (1.828, 0.597, -0.451); force (4.131, 0.691, -2.045)
C10: at (2.529, -0.235, -1.441); force (-4.878, 0.402, 0.935)
C11: at (3.840, 0.083, -1.697); force (-1.307, -5.321, -3.078)
C12: at (4.482, 0.934, -0.978); force (3.093, 5.925, 2.453)
Cl13: at (6.092, 1.523, -1.416); force (-0.082, -0.787, -0.007)
C14: at (3.869, 1.846, -0.031); force (5.966, 1.557, 0.326)
C15: at (2.621, 1.704, 0.229); force (-6.701, -4.082, -0.423)
C16: at (-0.014, 0.244, 1.136); force (5.854, 2.527, 1.266)
C17: at (-1.254, -0.060, 1.461); force (1.571, 1.759, 8.632)
H18: at (-3.405, -2.737, 1.849); force (8.938, -3.795, 9.133)
H19: at (-3.764, -2.658, 0.162); force (-0.131, -0.705, 1.400)
H20: at (-5.071, -2.614, 1.413); force (0.288, 0.217, 0.302)
H21: at (-2.689, -0.429, -1.706); force (3.246, 0.972, 2.861)
H22: at (-0.272, -0.034, -2.217); force (1.629, -0.061, -1.641)
H23: at (1.889, -1.091, -2.136); force (2.109, 2.600, 2.338)
H24: at (4.223, -0.663, -2.412); force (0.849, 1.137, 0.171)
H25: at (4.517, 2.693, 0.547); force (-1.465, -2.332, -1.744)
H26: at (2.004, 2.143, 0.979); force (0.198, 1.068, 0.388)
H27: at (0.872, 0.544, 2.037); force (-2.823, -1.149, -2.900)
H28: at (-1.650, 0.092, 2.611); force (1.095, -0.898, -2.973)